**Bond dissociation enthalpies of CSCC#Cc1ccncc1 (computed, gas phase, 298.15 K, machine-learned potential, ±0.02 eV)**

bond	radicals formed	bond dissociation enthalpy (eV)
C-S	[CH3] + [S]CC#Cc1ccncc1	3.267
C-S	C[S] + [CH2]C#Cc1ccncc1	2.538
C-C	[CH2]SC + [C]#Cc1ccncc1	5.043
C-C	[C]#CCSC + [c]1ccncc1	6.018
C-H	[CH2]SCC#Cc1ccncc1 + [H]	4.106
C-H	CS[CH]C#Cc1ccncc1 + [H]	3.450
C-H	CSCC#Cc1[c]cncc1 + [H]	4.956
C-H	CSCC#Cc1c[c]ncc1 + [H]	4.662